Computed isomers (isolated molecules, 298.15 K):

C7H7NO2 (±0.8 kJ/mol)

{"isomer": "C=C[C@@H]1C[C@@H](C#N)OC1=O", "enthalpy_above_the_lowest_of_these_kj_per_mol": 0}
{"isomer": "C=C[C@@H]1C[C@H](C#N)OC1=O", "enthalpy_above_the_lowest_of_these_kj_per_mol": 3}

C9H9N3O (±2 kJ/mol)

{"isomer": "CC(=O)Nc1ccc2cn[nH]c2c1", "enthalpy_above_the_lowest_of_these_kj_per_mol": 0}
{"isomer": "O[C@@H](c1ccccc1)c1cn[nH]n1", "enthalpy_above_the_lowest_of_these_kj_per_mol": 116}

C7H7NO3S (±0.9 kJ/mol)

{"isomer": "O=C(Cc1ccco1)O/N=C/S", "enthalpy_above_the_lowest_of_these_kj_per_mol": 14}
{"isomer": "O=C(Cc1ccco1)O/N=C\\S", "enthalpy_above_the_lowest_of_these_kj_per_mol": 0}

C6H12BrN (±0.8 kJ/mol)

{"isomer": "CC(C)(C)[C@@H]1N[C@@H]1Br", "enthalpy_above_the_lowest_of_these_kj_per_mol": 15}
{"isomer": "CC(C)(C)[C@@H]1N[C@H]1Br", "enthalpy_above_the_lowest_of_these_kj_per_mol": 0}

C10H14N2 (±2 kJ/mol)

{"isomer": "CN(C)c1ccncc1C1CC1", "enthalpy_above_the_lowest_of_these_kj_per_mol": 45}
{"isomer": "CN(C)c1ccc(C2CC2)cn1", "enthalpy_above_the_lowest_of_these_kj_per_mol": 18}
{"isomer": "CN(C)c1cncc(C2CC2)c1", "enthalpy_above_the_lowest_of_these_kj_per_mol": 44}
{"isomer": "CN(C)c1cc(C2CC2)ccn1", "enthalpy_above_the_lowest_of_these_kj_per_mol": 12}
{"isomer": "CN(C)c1ccnc(C2CC2)c1", "enthalpy_above_the_lowest_of_these_kj_per_mol": 16}
{"isomer": "CN(C)c1cccc(C2CC2)n1", "enthalpy_above_the_lowest_of_these_kj_per_mol": 0}
{"isomer": "CN(C)c1cnccc1C1CC1", "enthalpy_above_the_lowest_of_these_kj_per_mol": 48}
{"isomer": "CN(C)c1ccc(C2CC2)nc1", "enthalpy_above_the_lowest_of_these_kj_per_mol": 40}

C5H8O2S (±1.5 kJ/mol)

{"isomer": "O=C[C@@H]1CCSCO1", "enthalpy_above_the_lowest_of_these_kj_per_mol": 43}
{"isomer": "C=C[C@@H](S)O/C=C\\O", "enthalpy_above_the_lowest_of_these_kj_per_mol": 140}
{"isomer": "COC(=S)C[C@@H]1CO1", "enthalpy_above_the_lowest_of_these_kj_per_mol": 140}
{"isomer": "CC(=O)OC/C=C\\S", "enthalpy_above_the_lowest_of_these_kj_per_mol": 0}

C14H18N4O (±3 kJ/mol)

{"isomer": "CNc1cc(C(C)(C)C)c2cnc(/C=N\\O)nc2c1", "enthalpy_above_the_lowest_of_these_kj_per_mol": 99}
{"isomer": "CN(C)[C@@H](C(=O)c1ccc(C#N)cc1N)N1CCC1", "enthalpy_above_the_lowest_of_these_kj_per_mol": 135}
{"isomer": "CCc1ncnnc1O[C@@H](C)NCc1ccccc1", "enthalpy_above_the_lowest_of_these_kj_per_mol": 73}
{"isomer": "COc1cnn(CCCc2ncnc3c2CCC3)c1", "enthalpy_above_the_lowest_of_these_kj_per_mol": 62}
{"isomer": "CC(C)(C)c1c(NN)ccc2cnc(/C=N/O)cc12", "enthalpy_above_the_lowest_of_these_kj_per_mol": 230}
{"isomer": "C=Cc1cc(C)nc(OCN(C)Cn2cccc2)n1", "enthalpy_above_the_lowest_of_these_kj_per_mol": 76}
{"isomer": "CCc1cnc(C(C)=O)c(CCCc2cn[nH]n2)c1", "enthalpy_above_the_lowest_of_these_kj_per_mol": 31}
{"isomer": "CCc1cccc2c1NCC[C@@H]2NCc1cnon1", "enthalpy_above_the_lowest_of_these_kj_per_mol": 195}
{"isomer": "CCOc1cc(NC)cc(N(C)c2cccnc2)n1", "enthalpy_above_the_lowest_of_these_kj_per_mol": 15}
{"isomer": "CN(c1ccc2cnnnc2c1)[C@@H]1CCCOCC1", "enthalpy_above_the_lowest_of_these_kj_per_mol": 213}
{"isomer": "C=Cc1cc[nH]c1N(C(=O)c1c[nH]cn1)C(C)(C)C", "enthalpy_above_the_lowest_of_these_kj_per_mol": 0}
{"isomer": "O[C@@H](c1cnnc2cncnc12)C1CCCCCC1", "enthalpy_above_the_lowest_of_these_kj_per_mol": 86}

C15H27N3O2 (±1.3 kJ/mol)

{"isomer": "C=C(C)[C@@H]1NCC[C@@H]2CC[C@@H](OC)[C@@]2(NC(C)=O)CN1", "enthalpy_above_the_lowest_of_these_kj_per_mol": 0}
{"isomer": "C=C(C)[C@@H]1NCC[C@@H]2CC[C@@H](OC)[C@]2(NC(C)=O)CN1", "enthalpy_above_the_lowest_of_these_kj_per_mol": 4}
{"isomer": "C=C(C)[C@@H]1NCC[C@H]2CC[C@@H](OC)[C@]2(NC(C)=O)CN1", "enthalpy_above_the_lowest_of_these_kj_per_mol": 9}
{"isomer": "C=C(C)[C@@H]1NCC[C@H]2CC[C@@H](OC)[C@@]2(NC(C)=O)CN1", "enthalpy_above_the_lowest_of_these_kj_per_mol": 7}